Geometry and vibrations, computed (gas phase, Å, at the energy minimum):

Nc1coc(C(=O)O)n1, C4H4N2O3:

Frequencies (harmonic, cm-1): 88, 156, 169, 216, 339, 367, 414, 548, 622, 629, 647, 684, 700, 742, 763, 794, 989, 1031, 1104, 1125, 1198, 1269, 1346, 1401, 1450, 1563, 1638, 1676, 1855, 3309, 3572, 3675, 3711
Zero-point energy: 56.9 kcal/mol
Entropy at 298.15 K (vibrations below 60 cm^-1 counted as 60): 362.6 J/(mol K)
Rotational constants (GHz): 4.236, 1.142, 0.901

13
Nc1coc(C(=O)O)n1
C -0.202 0.929 -0.009
O 0.950 2.513 1.288
H -1.654 -1.254 -1.725
H 1.370 1.652 1.434
N 0.550 -0.051 0.396
O -1.151 0.590 -0.877
O -0.763 3.232 0.047
C -0.059 2.342 0.424
H 0.066 -3.173 -0.297
N 0.670 -2.388 -0.126
C -0.986 -0.762 -1.045
H 1.152 -2.476 0.754
C 0.057 -1.156 -0.266

O=C(Nc1nnon1)c1cc(O)cc([N+](=O)[O-])c1C(F)(F)F, C9H4F3N5O5:

Frequencies (harmonic, cm-1): 28, 35, 37, 59, 64, 88, 102, 138, 162, 166, 181, 217, 218, 236, 294, 332, 351, 364, 374, 380, 389, 422, 468, 481, 543, 566, 575, 614, 629, 646, 661, 713, 721, 754, 773, 777, 787, 790, 801, 868, 894, 907, 916, 960, 1004, 1053, 1065, 1099, 1148, 1176, 1187, 1203, 1240, 1266, 1296, 1319, 1351, 1355, 1402, 1444, 1484, 1532, 1585, 1608, 1638, 1640, 1666, 1784, 3188, 3228, 3616, 3830
Zero-point energy: 95.6 kcal/mol
Entropy at 298.15 K (vibrations below 60 cm^-1 counted as 60): 584.7 J/(mol K)
Rotational constants (GHz): 0.504, 0.184, 0.148

26
O=C(Nc1nnon1)c1cc(O)cc([N+](=O)[O-])c1C(F)(F)F
O 4.062 1.171 -1.619
N 2.917 0.814 -1.835
F 0.896 -2.183 0.278
H 2.586 3.101 -0.668
H 0.177 4.109 1.683
F 0.504 -1.732 -1.790
O 2.499 0.308 -2.864
C 1.248 -1.379 -0.732
H -1.486 -1.052 -0.835
C -0.015 1.754 1.032
N -1.739 -1.136 0.137
F 2.516 -1.653 -1.015
C -2.743 -2.033 0.402
C 1.876 2.368 -0.318
O -1.276 -0.511 2.275
O -4.191 -3.301 1.207
C 0.896 2.711 0.608
O 0.882 3.988 1.042
C -1.018 -0.461 1.099
H -0.784 1.999 1.754
C 1.050 0.070 -0.351
N -3.374 -2.655 -0.656
C 0.053 0.449 0.554
N -4.242 -3.416 -0.159
N -3.216 -2.401 1.556
C 1.921 1.071 -0.783